# Proton affinities (calculated, isolated molecules, 298.15 K, machine-learned potential, ±0.5 kcal/mol)

## CCc1ccc(OC(C)=O)[nH]1

ion formed,atom,proton affinity (kcal/mol)
CCc1ccc(OC(C)=[OH+])[nH]1,O,196.7

## CCc1ccc(OC)[nH]1

ion formed,atom,proton affinity (kcal/mol)
CCc1ccc([OH+]C)[nH]1,O,185.4

## CN(C)c1ccc(Br)[nH]1

ion formed,atom,proton affinity (kcal/mol)
C[NH+](C)c1ccc(Br)[nH]1,N,217.3

## CN(C)c1ccc(C=O)[nH]1

ion formed,atom,proton affinity (kcal/mol)
CN(C)c1ccc(C=[OH+])[nH]1,O,231.5
C[NH+](C)c1ccc(C=O)[nH]1,N,213.1

## CN(C)c1ccc(N)[nH]1

ion formed,atom,proton affinity (kcal/mol)
C[NH+](C)c1ccc(N)[nH]1,N,223.7
CN(C)c1ccc([NH3+])[nH]1,N,212.1

## CN(C)c1ccc(O)[nH]1

ion formed,atom,proton affinity (kcal/mol)
C[NH+](C)c1ccc(O)[nH]1,N,222.4
CN(C)c1ccc([OH2+])[nH]1,O,180.2

## CN(C)c1ccc(S(C)(=O)=O)[nH]1

ion formed,atom,proton affinity (kcal/mol)
C[NH+](C)c1ccc(S(C)(=O)=O)[nH]1,N,213.0
CN(C)c1ccc(S(C)(=O)=[OH+])[nH]1,O,206.9

## COC(=O)c1ccc(C(C)C)[nH]1

ion formed,atom,proton affinity (kcal/mol)
COC(=[OH+])c1ccc(C(C)C)[nH]1,O,211.1